## Bonds broken and formed, computed (gas phase, 298.15 K, bond dissociation enthalpies in kcal/mol, machine-learned potential, ±0.6 kcal/mol)

FC(F)(F)Oc1cccnc1OC(F)(F)F + Cl → FC(F)(F)Oc1cccnc1Cl + OC(F)(F)F: ΔH -0.5 kcal/mol
  broken: C-O in FC(F)(F)Oc1cccnc1OC(F)(F)F 107.1, Cl-H in Cl 103.0
  formed: C-Cl in FC(F)(F)Oc1cccnc1Cl 91.1, O-H in OC(F)(F)F 119.5

FC(F)(F)c1cccnc1 + S → FC(F)(F)c1cncc(S)c1 + [H][H]: ΔH 12.6 kcal/mol
  broken: C-H in FC(F)(F)c1cccnc1 113.9, S-H in S 90.9
  formed: C-S in FC(F)(F)c1cncc(S)c1 88.1, H-H in [H][H] 104.1

Fc1ccc(-c2ccccn2)cc1 + Cl → Fc1ccc(Cl)cc1 + c1ccncc1: ΔH 13.8 kcal/mol
  broken: C-C in Fc1ccc(-c2ccccn2)cc1 115.1, Cl-H in Cl 103.0
  formed: C-Cl in Fc1ccc(Cl)cc1 97.0, C-H in c1ccncc1 107.3

Fc1ccc(-c2cccnc2)cc1 + F → Fc1cccnc1 + Fc1ccccc1: ΔH 16.1 kcal/mol
  broken: C-C in Fc1ccc(-c2cccnc2)cc1 118.9, F-H in F 136.3
  formed: C-F in Fc1cccnc1 125.4, C-H in Fc1ccccc1 113.7